# Calculated bonds broken and formed (gas phase, 298.15 K, bond dissociation enthalpies in kJ/mol, ±3 kJ/mol)

CSc1c[nH]c2cc([N+](=O)[O-])ccc12 + S → O=[N+]([O-])c1ccc2c(S)c[nH]c2c1 + CS: ΔH 15.1 kJ/mol
  broken: C-S in CSc1c[nH]c2cc([N+](=O)[O-])ccc12 393.9, S-H in S 380.5
  formed: C-S in O=[N+]([O-])c1ccc2c(S)c[nH]c2c1 399.0, S-H in CS 360.3